Proton affinities, computed (isolated molecules, 298.15 K, ±0.02 eV)

COCNS(=O)(=O)CS(C)(=O)=O

| ion formed | atom | proton affinity (eV) |
| --- | --- | --- |
| C[OH+]CNS(=O)(=O)CS(C)(=O)=O | O | 8.794 |
| COCNS(=O)(=O)CS(C)(=O)=[OH+] | O | 8.595 |
| COCNS(=O)(=[OH+])CS(C)(=O)=O | O | 8.394 |

O=C(C=C(O)C1CC1)Cc1ccc([N+](=O)[O-])cc1

| ion formed | atom | proton affinity (eV) |
| --- | --- | --- |
| O=[N+]([O-])c1ccc(CC(=[OH+])C=C(O)C2CC2)cc1 | O | 9.080 |

CS(=O)CCC(F)(F)F

| ion formed | atom | proton affinity (eV) |
| --- | --- | --- |
| CS(=[OH+])CCC(F)(F)F | O | 9.021 |